Calculated proton affinities (isolated molecules, 298.15 K, ±0.02 eV)

O=[N+]([O-])N1C=CCC1

ion formed: atom; proton affinity (eV)
O=[N+]([O-])[NH+]1C=CCC1: N; 8.482

CSc1cc(NC(C)=O)c(C=O)o1

CSc1cc(NC(C)=O)c(C=[OH+])o1: O; 9.469
CSc1cc(NC(C)=[OH+])c(C=O)o1: O; 9.134
C[SH+]c1cc(NC(C)=O)c(C=O)o1: S; 8.263

CC(C1CCCCC1)n1cnnc1

CC(C1CCCCC1)n1cn[nH+]c1: N; 9.959